**Reaction thermochemistry (computed, gas phase, 298.15 K, ±0.02 to 0.05 eV)**

reaction	type	heat of reaction (eV)
C=CN1CCCC1CCCc1ccc([Si](C)(C)C)cc1OCC + C → C=CN1CCCC1C + CCCc1ccc([Si](C)(C)C)cc1OCC	exchange of groups with methane	0.140
C=CN1CCCC1CCCc1ccc([Si](C)(C)C)cc1OCC + Br → CCOc1cc([Si](C)(C)C)ccc1CCCC1CCCN1CCBr	addition of hydrogen bromide to the C=C bond	-0.380
C=CN1CCCC1CCCc1ccc([Si](C)(C)C)cc1OCC + BrBr → CCOc1cc([Si](C)(C)C)ccc1CCCC1CCCN1C(Br)CBr	addition of bromine to the C=C bond	-1.202
C=CN1CCCC1CCCc1ccc([Si](C)(C)C)cc1OCC + ClCl → C=CN1CCCC1CCCc1c(Cl)cc([Si](C)(C)C)cc1OCC + Cl	chlorination of the aromatic ring	-1.357
[N-]=[N+]=Nc1ccc(C(N)=O)cc1 + ClCl → [N-]=[N+]=Nc1ccc(C(N)=O)cc1Cl + Cl	chlorination of the aromatic ring	-1.098
[N-]=[N+]=Nc1ccc(C(N)=O)cc1 + C#C → NC(=O)c1ccc(-n2ccnn2)cc1	addition of acetylene to the azide	-2.708
[N-]=[N+]=Nc1ccc(C(N)=O)cc1 + O[N+](=O)[O-] → [N-]=[N+]=Nc1ccc(C(N)=O)cc1[N+](=O)[O-] + O	nitration of the aromatic ring with nitric acid	-0.985
[N-]=[N+]=Nc1ccc(C(N)=O)cc1 + ClCl → [N-]=[N+]=Nc1ccc(C(N)=O)c(Cl)c1 + Cl	chlorination of the aromatic ring	-1.145
ClC1CCCCC1Cl + ClCl → ClC1CCCC(Cl)C1Cl + Cl	chlorination of a saturated carbon	-1.256
ClC1CCCCC1Cl → ClC1=CCCCC1 + Cl	loss of hydrogen chloride	0.661
ClC1CCCCC1Cl + O → OC1CCCCC1Cl + Cl	exchange of chlorine for hydroxyl	0.127
ClC1CCCCC1Cl + ClCl → ClC1CCC(Cl)C(Cl)C1 + Cl	chlorination of a saturated carbon	-1.347
N=C(Cc1ccco1)OC[N+](=O)[O-] + [H][H] → NC(Cc1ccco1)OC[N+](=O)[O-]	hydrogenation of the C=N bond	-0.707
N=C(Cc1ccco1)OC[N+](=O)[O-] + O[N+](=O)[O-] → N=C(Cc1cc([N+](=O)[O-])co1)OC[N+](=O)[O-] + O	nitration of the aromatic ring with nitric acid	-1.127
N=C(Cc1ccco1)OC[N+](=O)[O-] + C → CCc1ccco1 + N=COC[N+](=O)[O-]	exchange of groups with methane	0.563
N=C(Cc1ccco1)OC[N+](=O)[O-] + ClCl → N=C(OC[N+](=O)[O-])C(Cl)c1ccco1 + Cl	chlorination of a saturated carbon	-1.080